Vibrations of CCc1c(CC(=O)n2cncn2)ncnc1SC, C11H13N5OS, computed (isolated molecules, harmonic):

Harmonic vibrations (cm^-1): 24, 36, 60, 70, 83, 93, 116, 159, 169, 172, 198, 203, 219, 241, 250, 307, 360, 383, 428, 484, 514, 541, 564, 575, 628, 647, 668, 682, 741, 761, 791, 814, 839, 899, 901, 918, 957, 963, 980, 983, 985, 992, 1005, 1089, 1097, 1102, 1153, 1160, 1206, 1220, 1234, 1246, 1285, 1302, 1313, 1320, 1326, 1359, 1361, 1398, 1418, 1418, 1433, 1457, 1464, 1470, 1480, 1504, 1509, 1522, 1557, 1584, 1606, 1819, 3040, 3052, 3064, 3074, 3089, 3121, 3124, 3133, 3163, 3172, 3191, 3273, 3287
Zero-point energy: 631.6 kJ/mol
Entropy at 298.15 K (vibrations below 60 cm^-1 counted as 60): 556.8 J/(mol K)
Rotational constants (GHz): 0.730, 0.227, 0.222